Computed reaction thermochemistry (gas phase, 298.15 K, machine-learned potential, ±0.8 kcal/mol)

reaction: reaction enthalpy (kcal/mol)
- CS(=O)NC(=S)Nc1cccs1 + O[N+](=O)[O-] (nitric acid) ⇌ CS(=O)NC(=S)Nc1sccc1[N+](=O)[O-] + O (water): -32.3
- CS(=O)NC(=S)Nc1cccs1 + ClCl (chlorine) ⇌ CS(=O)NC(=S)Nc1sccc1Cl + Cl (hydrogen chloride): -27.6
- CS(=O)NC(=S)Nc1cccs1 + ClCl (chlorine) ⇌ O=S(CCl)NC(=S)Nc1cccs1 + Cl (hydrogen chloride): -24.4
- CS(=O)NC(=S)Nc1cccs1 + O[N+](=O)[O-] (nitric acid) ⇌ CS(=O)NC(=S)Nc1cc([N+](=O)[O-])cs1 + O (water): -28.5
- CS(=O)NC(=S)Nc1cccs1 + ClCl (chlorine) ⇌ CS(=O)NC(=S)Nc1cc(Cl)cs1 + Cl (hydrogen chloride): -26.9
- C=CC(C#N)CC(C=C)OC(C)=O + Cl (hydrogen chloride) ⇌ C=CC(CC(C#N)CCCl)OC(C)=O: -14.5
- C=CC(C#N)CC(C=C)OC(C)=O + O (water) ⇌ C=CC(CC(C=C)C(N)=O)OC(C)=O: -18.0
- C=CC(C#N)CC(C=C)OC(C)=O + C=CC=C (1,3-butadiene) ⇌ C=CC(C#N)CC(OC(C)=O)C1CC=CCC1: -40.2
- C=CC(C#N)CC(C=C)OC(C)=O + C (methane) ⇌ C=CC(CC)OC(C)=O + C=CCC#N: 4.1
- C=CC(C#N)CC(C=C)OC(C)=O + O (water) ⇌ C=CC(CC(C#N)CCO)OC(C)=O: -7.9
- C=CC(C#N)CC(C=C)OC(C)=O + BrBr (bromine) ⇌ C=CC(C#N)CC(OC(C)=O)C(Br)CBr: -27.0
- C=CC(C#N)CC(C=C)OC(C)=O + ClCl (chlorine) ⇌ C=CC(C#N)CC(Cl)(C=C)OC(C)=O + Cl (hydrogen chloride): -25.3
- C=CC(C#N)CC(C=C)OC(C)=O + [H][H] (hydrogen) ⇌ C=CC(CC(C#N)CC)OC(C)=O: -31.1
- CNC1(C#N)CCSC1 + OO (hydrogen peroxide) ⇌ CNC1(C#N)CCS(=O)C1 + O (water): -50.8
- CNC1(C#N)CCSC1 + C (methane) ⇌ C#N (hydrogen cyanide) + CNC1(C)CCSC1: 7.0
- CNC1(C#N)CCSC1 + ClCl (chlorine) ⇌ CNC1(C#N)CCSC1Cl + Cl (hydrogen chloride): -28.4
- CNC1(C#N)CCSC1 + ClCl (chlorine) ⇌ N#CC1(NCCl)CCSC1 + Cl (hydrogen chloride): -30.7
- CNC1(C#N)CCSC1 + O (water) ⇌ CNC1(C(N)=O)CCSC1: -21.7
- CC(=O)NC1COC(c2ccccc2)C1 + O[N+](=O)[O-] (nitric acid) ⇌ CC(=O)NC1COC(c2ccc([N+](=O)[O-])cc2)C1 + O (water): -30.0
- CC(=O)NC1COC(c2ccccc2)C1 + ClCl (chlorine) ⇌ CC(=O)NC1COC(Cl)(c2ccccc2)C1 + Cl (hydrogen chloride): -34.4
- CC(=O)NC1COC(c2ccccc2)C1 + O[N+](=O)[O-] (nitric acid) ⇌ CC(=O)NC1COC(c2cccc([N+](=O)[O-])c2)C1 + O (water): -29.9
- CC(=O)NC1COC(c2ccccc2)C1 + C (methane) ⇌ CC (ethane) + O=CNC1COC(c2ccccc2)C1: 9.2
- CC(=O)NC1COC(c2ccccc2)C1 + ClCl (chlorine) ⇌ O=C(CCl)NC1COC(c2ccccc2)C1 + Cl (hydrogen chloride): -26.1
- CC(=O)NC1COC(c2ccccc2)C1 + ClCl (chlorine) ⇌ CC(=O)NC1COC(c2cccc(Cl)c2)C1 + Cl (hydrogen chloride): -29.5
- CC(=O)NC1COC(c2ccccc2)C1 + ClCl (chlorine) ⇌ CC(=O)NC1COC(c2ccc(Cl)cc2)C1 + Cl (hydrogen chloride): -28.5
- CC(=O)NC1COC(c2ccccc2)C1 + O (water) ⇌ CC(=O)O (acetic acid) + NC1COC(c2ccccc2)C1: 6.4